Computed conformers (gas phase, atoms numbered as in the SMILES, hydrogens last, ±0.1 kcal/mol)

COCc1ncccc1C(F)F

| conformer | shape | energy above the lowest (kcal/mol) |
| --- | --- | --- |
| 1 | C1-O2-C3-C4 174°; O2-C3-C4-N5 131°; C8-C9-C10-F11 6° | 0.00 |
| 2 | C1-O2-C3-C4 70°; O2-C3-C4-N5 -116°; C8-C9-C10-F11 -105° | 0.08 |
| 3 | C1-O2-C3-C4 69°; O2-C3-C4-N5 -134°; C8-C9-C10-F11 -38° | 0.17 |
| 4 | C1-O2-C3-C4 -179°; O2-C3-C4-N5 -123°; C8-C9-C10-F11 -54° | 1.24 |

CN(C)/C=C/[C@H](O)CCl

| conformer | shape | energy above the lowest (kcal/mol) |
| --- | --- | --- |
| 1 | C1-N2-C4-C5 -148°; C4-C5-C6-O7 -127°; C5-C6-O7-H19 -170°; C5-C6-C8-Cl9 178° | 0.00 |
| 2 | C1-N2-C4-C5 149°; C4-C5-C6-O7 -114°; C5-C6-O7-H19 38°; C5-C6-C8-Cl9 -68° | 0.66 |
| 3 | C1-N2-C4-C5 -148°; C4-C5-C6-O7 -113°; C5-C6-O7-H19 -66°; C5-C6-C8-Cl9 64° | 1.09 |
| 4 | C1-N2-C4-C5 -149°; C4-C5-C6-O7 -123°; C5-C6-O7-H19 50°; C5-C6-C8-Cl9 -175° | 1.53 |
| 5 | C1-N2-C4-C5 10°; C4-C5-C6-O7 -114°; C5-C6-O7-H19 50°; C5-C6-C8-Cl9 -173° | 1.67 |

CC(=O)[C@H]1C[C@H](NN)[C@@](O)(O[C@](C#N)(CO)[C@@H]2COC[C@H](C)C2)C1

| conformer | shape | energy above the lowest (kcal/mol) |
| --- | --- | --- |
| 1 | C1-C2-C4-C5 170°; C5-C6-N7-N8 -52°; C6-N7-N8-H33 94°; C6-C9-O10-H35 21°; C6-C9-O11-C12 -110°; C12 on C17 equatorial; C22 on C21 equatorial | 0.00 |
| 2 | C1-C2-C4-C5 85°; C5-C6-N7-N8 57°; C6-N7-N8-H33 85°; C6-C9-O10-H35 34°; C6-C9-O11-C12 165°; C12 on C17 equatorial; C22 on C21 equatorial | 3.33 |
| 3 | C1-C2-C4-C5 87°; C5-C6-N7-N8 93°; C6-N7-N8-H33 84°; C6-C9-O10-H35 7°; C6-C9-O11-C12 -80°; C12 on C17 equatorial; C22 on C21 equatorial | 3.69 |
| 4 | C1-C2-C4-C5 174°; C5-C6-N7-N8 146°; C6-N7-N8-H33 -29°; C6-C9-O10-H35 -1°; C6-C9-O11-C12 -72°; hydrogen bond O16-H···O10 1.96 Å | 6.57 |
| 5 | C1-C2-C4-C5 65°; C5-C6-N7-N8 -31°; C6-N7-N8-H33 152°; C6-C9-O10-H35 39°; C6-C9-O11-C12 -157°; C12 on C17 equatorial; C22 on C21 equatorial | 7.30 |